# Conformers, computed (isolated molecules, atoms numbered as in the SMILES, hydrogens last, from a machine-learned potential, ±0.4 kJ/mol)

## O=C(O)[C@H]1CC[C@H]2CC[C@H]2CC1

| conformer | shape | energy above the lowest (kJ/mol) |
| --- | --- | --- |
| 1 | O1-C2-O3-H13 1°; O1-C2-C4-C5 -96° | 0.00 |
| 2 | O1-C2-O3-H13 1°; O1-C2-C4-C5 -94° | 0.11 |
| 3 | O1-C2-O3-H13 -1°; O1-C2-C4-C5 -30° | 1.54 |
| 4 | O1-C2-O3-H13 0°; O1-C2-C4-C5 109° | 2.02 |

## FCc1ccn[nH]1

| conformer | shape | energy above the lowest (kJ/mol) |
| --- | --- | --- |
| 1 | F1-C2-C3-C4 -180° | 0.00 |
| 2 | F1-C2-C3-C4 -1° | 7.62 |

## COC(=O)c1cc(C)c(OC(F)(F)F)c(OC(F)(F)F)c1

| conformer | shape | energy above the lowest (kJ/mol) |
| --- | --- | --- |
| 1 | C1-O2-C3-O4 0°; O2-C3-C5-C6 0°; C7-C9-O10-C11 94°; C9-O10-C11-F12 177°; C9-C15-O16-C17 -101° | 0.00 |
| 2 | C1-O2-C3-O4 0°; O2-C3-C5-C6 -179°; C7-C9-O10-C11 94°; C9-O10-C11-F12 -66°; C9-C15-O16-C17 169° | 1.17 |

## CC(=O)O[C@H](N)C(=O)OCC(C)(C)C

| conformer | shape | energy above the lowest (kJ/mol) |
| --- | --- | --- |
| 1 | C1-C2-O4-C5 -178°; C2-O4-C5-N6 -179°; O4-C5-N6-H19 -58°; O4-C5-C7-O8 40°; C5-C7-O9-C10 -174° | 0.00 |
| 2 | C1-C2-O4-C5 -177°; C2-O4-C5-N6 178°; O4-C5-N6-H19 -58°; O4-C5-C7-O8 42°; C5-C7-O9-C10 180° | 1.23 |
| 3 | C1-C2-O4-C5 -178°; C2-O4-C5-N6 179°; O4-C5-N6-H19 -59°; O4-C5-C7-O8 45°; C5-C7-O9-C10 180° | 1.49 |
| 4 | C1-C2-O4-C5 177°; C2-O4-C5-N6 71°; O4-C5-N6-H19 56°; O4-C5-C7-O8 -39°; C5-C7-O9-C10 -179° | 5.04 |
| 5 | C1-C2-O4-C5 -179°; C2-O4-C5-N6 178°; O4-C5-N6-H19 -56°; O4-C5-C7-O8 -146°; C5-C7-O9-C10 -180° | 6.39 |